Conformers (computed, isolated molecules, atoms numbered as in the SMILES, hydrogens last, from a machine-learned potential, ±0.1 kcal/mol)

N#C/C(=N/O)c1noc(F)n1

conformer  shape                                                               energy above the lowest (kcal/mol)
1          C3-N4-O5-H12 180°; C2-C3-C6-N7 -180°                                0.00
2          C3-N4-O5-H12 0°; C2-C3-C6-N7 -1°; hydrogen bond O5-H···N11 1.83 Å   0.35
3          C3-N4-O5-H12 0°; C2-C3-C6-N7 -180°; hydrogen bond O5-H···N7 1.79 Å  0.38
4          C3-N4-O5-H12 -180°; C2-C3-C6-N7 1°                                  0.76

N#C/C(=N\O)c1noc(F)n1

conformer  shape                                  energy above the lowest (kcal/mol)
1          C3-N4-O5-H12 180°; C2-C3-C6-N7 -1°     0.00
2          C3-N4-O5-H12 -180°; C2-C3-C6-N7 -180°  1.32

N#C/C(=N/O)c1nsc(Sc2ccccc2)c1S(N)(=O)=O

conformer  shape                                                                                                                             energy above the lowest (kcal/mol)
1          C3-N4-O5-H22 177°; C2-C3-C6-N7 -119°; S8-C9-S10-C11 125°; C9-S10-C11-C12 124°; C9-C17-S18-N19 92°                                 0.00
2          C3-N4-O5-H22 175°; C2-C3-C6-N7 64°; S8-C9-S10-C11 125°; C9-S10-C11-C12 124°; C9-C17-S18-N19 89°; hydrogen bond N19-H···O5 2.23 Å  0.92
3          C3-N4-O5-H22 174°; C2-C3-C6-N7 62°; S8-C9-S10-C11 7°; C9-S10-C11-C12 87°; C9-C17-S18-N19 82°                                      1.60
4          C3-N4-O5-H22 -175°; C2-C3-C6-N7 -62°; S8-C9-S10-C11 -128°; C9-S10-C11-C12 -124°; C9-C17-S18-N19 -85°                              2.96
5          C3-N4-O5-H22 177°; C2-C3-C6-N7 65°; S8-C9-S10-C11 -89°; C9-S10-C11-C12 77°; C9-C17-S18-N19 78°                                    3.56

N#C/C(=N\O)c1nsc(Sc2ccccc2)c1S(N)(=O)=O

conformer  shape                                                                                                                             energy above the lowest (kcal/mol)
1          C3-N4-O5-H22 -178°; C2-C3-C6-N7 -125°; S8-C9-S10-C11 127°; C9-S10-C11-C12 -56°; C9-C17-S18-N19 94°                                0.00
2          C3-N4-O5-H22 176°; C2-C3-C6-N7 36°; S8-C9-S10-C11 123°; C9-S10-C11-C12 127°; C9-C17-S18-N19 101°                                  0.87
3          C3-N4-O5-H22 176°; C2-C3-C6-N7 34°; S8-C9-S10-C11 -99°; C9-S10-C11-C12 70°; C9-C17-S18-N19 110°; hydrogen bond N19-H···N4 2.18 Å  3.22
4          C3-N4-O5-H22 179°; C2-C3-C6-N7 126°; S8-C9-S10-C11 76°; C9-S10-C11-C12 73°; C9-C17-S18-N19 -91°                                   3.67